Calculated positions (Å), a relaxed molecule. Atoms in no particular order

{"atoms": ["H", "H", "C", "H", "C", "C", "H", "O", "C", "H", "C", "H", "H", "C", "C", "O", "H", "C", "H", "H", "C", "H", "C", "C", "H", "H", "C", "H", "C", "C", "H", "H"],
 "positions": [[-1.775, -2.85, -2.059], [-1.009, 2.993, -1.786], [-1.49, -0.945, 0.384], [-1.98, 3.582, 0.415], [-2.653, -1.439, -0.506], [-1.726, -2.567, -1.01], [-1.823, -3.46, -0.392], [2.629, -0.924, -1.44], [-0.374, 2.69, 1.527], [-1.343, 0.127, 0.498], [2.683, 0.898, 0.131], [3.366, 1.344, -0.589], [1.137, 1.777, -1.905], [-0.495, 2.719, -0.875], [0.68, -2.417, 0.069], [1.75, -1.197, 1.843], [-3.582, -1.724, -0.019], [0.713, 2.036, -0.943], [1.343, 1.706, 2.366], [-0.795, 2.939, 2.491], [2.354, -0.496, -0.342], [-2.869, -0.724, -1.298], [0.833, 2.002, 1.46], [-0.526, -1.714, -0.546], [1.213, -2.976, -0.701], [-1.52, -1.411, 1.37], [-1.041, 3.05, 0.362], [-0.203, -1.064, -1.362], [1.595, -1.387, 0.657], [1.392, 1.678, 0.224], [0.363, -3.089, 0.865], [3.154, 0.843, 1.11]]}

Bonds of each atom but hydrogen, with their lengths:
C3: C5 1.546, H10 1.088, C24 1.545, H26 1.091
C5: C3 1.546, C6 1.545, H17 1.087, H22 1.089
C6: H1 1.088, C5 1.545, H7 1.090, C24 1.544
O8: C21 1.210
C9: H20 1.081, C23 1.391, C27 1.390
C11: H12 1.088, C21 1.508, C30 1.511, H32 1.088
C14: H2 1.081, C18 1.389, C27 1.392
C15: C24 1.525, H25 1.091, C29 1.498, H31 1.089
O16: C29 1.211
C18: H13 1.083, C14 1.389, C30 1.397
C21: O8 1.210, C11 1.508, C29 1.539
C23: C9 1.391, H19 1.081, C30 1.395
C24: C3 1.545, C6 1.544, C15 1.525, H28 1.092
C27: H4 1.081, C9 1.390, C14 1.392
C29: C15 1.498, O16 1.211, C21 1.539
C30: C11 1.511, C18 1.397, C23 1.395

Double bonds: O8=C21, O16=C29
Aromatic bonds: C9:C23, C9:C27, C14:C18, C14:C27, C18:C30, C23:C30

SMILES: O=C(Cc1ccccc1)C(=O)CC1CCC1

Atoms in the order of the SMILES: O8, C21, C11, C30, C23, C9, C27, C14, C18, C29, O16, C15, C24, C6, C5, C3